Computed electron affinities of radicals (gas phase, 298.15 K, ±0.7 kcal/mol)

{"radical": "CC(=O)NC1([Si](C)(C)CN([NH])CN)OCOC2CCCC21", "anion": "CC(=O)NC1([Si](C)(C)CN([NH-])CN)OCOC2CCCC21", "electron_affinity_kcal_per_mol": 26.3}
{"radical": "[CH2]C(=O)NC12CCCCCNC1CCC2", "anion": "[CH2-]C(=O)NC12CCCCCNC1CCC2", "electron_affinity_kcal_per_mol": 34.7}
{"radical": "CC(=O)NC12CCCCC[N]C1CCC2", "anion": "CC(=O)NC12CCCCC[N-]C1CCC2", "electron_affinity_kcal_per_mol": 35.2}
{"radical": "CC(=O)NC1([Si](C)(C)CN(N)C[NH])OCOC2CCCC21", "anion": "CC(=O)NC1([Si](C)(C)CN(N)C[NH-])OCOC2CCCC21", "electron_affinity_kcal_per_mol": 44.4}
{"radical": "[CH2]C(=O)NC1(O)CCC(Cl)C1Sc1cccc(C)n1", "anion": "[CH2-]C(=O)NC1(O)CCC(Cl)C1Sc1cccc(C)n1", "electron_affinity_kcal_per_mol": 47.2}
{"radical": "[CH2]C(=O)NC1(S(C)(=O)=O)CCN(B(O)O)C1", "anion": "[CH2-]C(=O)NC1(S(C)(=O)=O)CCN(B(O)O)C1", "electron_affinity_kcal_per_mol": 50.4}
{"radical": "[CH2]C(=O)NC1(S(N)(=O)=O)Cc2c1nnnc2[Si](C)(C)C", "anion": "[CH2-]C(=O)NC1(S(N)(=O)=O)Cc2c1nnnc2[Si](C)(C)C", "electron_affinity_kcal_per_mol": 59.7}
{"radical": "CC(=O)NC1(OC(F)(F)F)C[C](C(N)=O)C1[N+](=O)[O-]", "anion": "CC(=O)NC1(OC(F)(F)F)C[C-](C(N)=O)C1[N+](=O)[O-]", "electron_affinity_kcal_per_mol": 60.7}
{"radical": "[CH2]C(=O)NC1(OC(F)(F)F)CC(C(N)=O)C1[N+](=O)[O-]", "anion": "[CH2-]C(=O)NC1(OC(F)(F)F)CC(C(N)=O)C1[N+](=O)[O-]", "electron_affinity_kcal_per_mol": 61.2}
{"radical": "[CH2]S(=O)(=O)C1(NC(C)=O)CCN(B(O)O)C1", "anion": "[CH2-]S(=O)(=O)C1(NC(C)=O)CCN(B(O)O)C1", "electron_affinity_kcal_per_mol": 63.3}
{"radical": "CC(=O)[N]C12CCCCCNC1CCC2", "anion": "CC(=O)[N-]C12CCCCCNC1CCC2", "electron_affinity_kcal_per_mol": 65.9}
{"radical": "CC(=O)[N]C1([Si](C)(C)CN(N)CN)OCOC2CCCC21", "anion": "CC(=O)[N-]C1([Si](C)(C)CN(N)CN)OCOC2CCCC21", "electron_affinity_kcal_per_mol": 66.3}
{"radical": "CC(=O)NC1([O])CCC(Cl)C1Sc1cccc(C)n1", "anion": "CC(=O)NC1([O-])CCC(Cl)C1Sc1cccc(C)n1", "electron_affinity_kcal_per_mol": 71.3}
{"radical": "CC(=O)[N]C1(O)CCC(Cl)C1Sc1cccc(C)n1", "anion": "CC(=O)[N-]C1(O)CCC(Cl)C1Sc1cccc(C)n1", "electron_affinity_kcal_per_mol": 77.1}
{"radical": "CC(=O)[N]C1(S(C)(=O)=O)CCN(B(O)O)C1", "anion": "CC(=O)[N-]C1(S(C)(=O)=O)CCN(B(O)O)C1", "electron_affinity_kcal_per_mol": 77.8}
{"radical": "CC(=O)NC1(S(C)(=O)=O)CCN(B([O])O)C1", "anion": "CC(=O)NC1(S(C)(=O)=O)CCN(B([O-])O)C1", "electron_affinity_kcal_per_mol": 82.6}
{"radical": "CC(=O)NC1(OC(F)(F)F)CC(C([NH])=O)C1[N+](=O)[O-]", "anion": "CC(=O)NC1(OC(F)(F)F)CC(C([NH-])=O)C1[N+](=O)[O-]", "electron_affinity_kcal_per_mol": 87.7}
{"radical": "CC(=O)[N]C1(S(N)(=O)=O)Cc2c1nnnc2[Si](C)(C)C", "anion": "CC(=O)[N-]C1(S(N)(=O)=O)Cc2c1nnnc2[Si](C)(C)C", "electron_affinity_kcal_per_mol": 91.1}
{"radical": "CC(=O)NC1(S([NH])(=O)=O)Cc2c1nnnc2[Si](C)(C)C", "anion": "CC(=O)NC1(S([NH-])(=O)=O)Cc2c1nnnc2[Si](C)(C)C", "electron_affinity_kcal_per_mol": 95.8}
{"radical": "CC(=O)[N]C1(OC(F)(F)F)CC(C(N)=O)C1[N+](=O)[O-]", "anion": "CC(=O)[N-]C1(OC(F)(F)F)CC(C(N)=O)C1[N+](=O)[O-]", "electron_affinity_kcal_per_mol": 96.0}